# Acidities, computed (gas phase, 298.15 K, ±3 kJ/mol)

## CNc1occ2c(C#CC3CCCN3)c(CNC=NO)ccc12

ion formed: atom, deprotonation enthalpy (kJ/mol)
C[N-]c1occ2c(C#CC3CCCN3)c(CNC=NO)ccc12: N, 1429.4
CNc1occ2c(C#CC3CCCN3)c(C[N-]C=NO)ccc12: N, 1498.1
CNc1occ2c(C#CC3CCCN3)c(CNC=N[O-])ccc12: O, 1510.5
CNc1occ2c(C#CC3CCC[N-]3)c(CNC=NO)ccc12: N, 1537.7

## CNc1onnc1F

C[N-]c1onnc1F: N, 1430.6

## COB(Nc1nc(C(N)=O)c(F)n1C(=O)F)O[Si](C)(C)C

COB([N-]c1nc(C(N)=O)c(F)n1C(=O)F)O[Si](C)(C)C: N, 1406.9
COB(Nc1nc(C([NH-])=O)c(F)n1C(=O)F)O[Si](C)(C)C: N, 1502.2

## COB(O)C(=C[Si](C)(C)CBr)c1nnn(C(=NO)SC)n1

COB(O)C(=C[Si](C)(C)CBr)c1nnn(C(=N[O-])SC)n1: O, 1376.0
COB([O-])C(=C[Si](C)(C)CBr)c1nnn(C(=NO)SC)n1: O, 1432.0